# Computed geometry (isolated molecules, Å, at the energy minimum)

16
C7H5N3O
C -0.240 -0.112 -0.593
N -0.718 -1.864 -2.205
C 1.473 1.115 2.986
N 1.926 1.480 3.986
H -0.384 2.445 1.618
C -0.855 -0.549 -1.887
H -0.485 -2.544 -1.507
O -1.421 0.247 -2.610
H -1.399 1.682 -0.567
C -0.093 1.518 1.147
H -1.207 -2.179 -3.024
H 1.135 -1.760 -0.334
N 1.303 -0.449 1.222
C 0.747 -0.836 0.076
C -0.654 1.098 -0.047
C 0.873 0.707 1.738

Structure: N#Cc1ccc(C(N)=O)cn1

11
C2H4N2O2S
S -2.070 0.537 1.232
C 2.053 -0.152 0.003
H -2.262 -0.567 -0.823
O -0.041 -1.036 -1.627
N 0.705 0.015 0.262
H 2.241 -0.676 -0.938
H 0.446 0.476 1.121
N -1.570 -0.202 -0.190
H -2.137 1.810 0.802
C -0.273 -0.452 -0.594
O 2.907 0.248 0.752

Structure: O=CNC(=O)NS

17
C6H7NO2S
H -2.560 -0.027 3.242
C -0.843 -0.126 0.928
H 2.128 1.622 -2.905
H -4.159 0.055 2.460
H -0.399 1.147 -0.831
H 1.594 -0.886 0.305
C 0.002 0.383 -0.181
C 1.224 -0.114 -0.358
H 3.069 0.719 -0.973
C -3.130 -0.276 2.353
H -3.093 -1.347 2.183
C 2.546 -0.805 -2.287
C 2.152 0.346 -1.442
S -2.456 0.589 0.930
O 1.530 1.350 -2.206
N 2.876 -1.684 -2.961
O -0.480 -0.944 1.743

Structure: CSC(=O)/C=C/[C@H](O)C#N

17
C6H7NO2S
H -2.040 -2.565 0.950
H -0.206 1.009 2.217
H 2.390 3.191 -1.555
H 2.795 1.467 -1.348
S 1.122 2.240 0.179
H 0.404 -1.967 -0.250
N -2.551 -0.819 -1.589
H 1.298 1.929 -2.185
C -0.269 0.289 1.411
C -1.340 -1.855 0.515
O -0.201 -2.595 0.175
C -1.092 -0.759 1.538
C 0.552 0.582 0.216
C 1.991 2.194 -1.392
C -2.012 -1.278 -0.675
O 0.812 -0.219 -0.664
H -1.655 -0.843 2.458

Structure: CSC(=O)/C=C\[C@H](O)C#N

14
C3H6N2O2S
O -0.045 -1.151 -2.722
C 0.869 -1.110 2.044
C -0.638 0.123 -0.915
H 1.826 -0.597 2.017
N 0.187 -0.117 -2.113
C -0.853 1.508 -0.461
H -1.372 -0.655 -0.779
N 0.103 0.640 0.227
H 0.702 -1.527 3.035
H -1.800 1.712 0.022
H 0.844 -1.912 1.309
O 1.023 0.717 -2.408
H -0.392 2.310 -1.018
S -0.455 0.060 1.760

Structure: CS[N@]1C[C@H]1[N+](=O)[O-]

14
C3H6N2O2S
O -2.400 -0.526 -0.082
H 1.830 -0.212 -2.934
N -2.054 0.475 0.525
N 0.407 -0.022 0.345
C 1.789 0.061 -1.880
H 2.610 -0.415 -1.352
H 1.849 1.141 -1.784
H -0.554 1.421 1.659
O -2.726 1.481 0.686
C -0.103 -0.811 1.456
C -0.698 0.504 1.112
S 0.210 -0.543 -1.284
H -0.712 -1.673 1.220
H 0.552 -0.881 2.312

Structure: CS[N@]1C[C@@H]1[N+](=O)[O-]